## Conformers, computed (gas phase, atoms numbered as in the SMILES, hydrogens last, machine-learned potential, ±0.004 eV)

### O[C@@H]1CC[C@]2(OCC#CF)CCCC[C@H]2C1

{"conformer": "1", "shape": "H17-O1-C2-C3 -180°; C4-C5-O6-C7 -65°; C5-O6-C7-C8 176°; O1 on C2 axial; O6 on C5 axial; C11 on C5 equatorial; C14 on C15 equatorial; C4 on C5 equatorial; O6 on C5 axial; C16 on C15 equatorial", "relative_energy_ev": 0.000}
{"conformer": "2", "shape": "H17-O1-C2-C3 178°; C4-C5-O6-C7 -51°; C5-O6-C7-C8 -167°", "relative_energy_ev": 0.273}
{"conformer": "3", "shape": "H17-O1-C2-C3 179°; C4-C5-O6-C7 -73°; C5-O6-C7-C8 166°", "relative_energy_ev": 0.278}
{"conformer": "4", "shape": "H17-O1-C2-C3 -178°; C4-C5-O6-C7 -57°; C5-O6-C7-C8 100°", "relative_energy_ev": 0.283}
{"conformer": "5", "shape": "H17-O1-C2-C3 -60°; C4-C5-O6-C7 76°; C5-O6-C7-C8 -172°; O1 on C2 axial; O6 on C5 axial; C11 on C5 equatorial; C14 on C15 equatorial; C4 on C5 equatorial; O6 on C5 axial; C16 on C15 equatorial", "relative_energy_ev": 0.328}

### CC(=O)C(=O)CC(=O)[N+](=O)[O-]

{"conformer": "1", "shape": "C1-C2-C4-O5 6°; C2-C4-C6-C7 31°; C4-C6-C7-O8 -138°; C6-C7-N9-O10 177°", "relative_energy_ev": 0.000}
{"conformer": "2", "shape": "C1-C2-C4-O5 13°; C2-C4-C6-C7 131°; C4-C6-C7-O8 124°; C6-C7-N9-O10 6°", "relative_energy_ev": 0.050}
{"conformer": "3", "shape": "C1-C2-C4-O5 8°; C2-C4-C6-C7 64°; C4-C6-C7-O8 15°; C6-C7-N9-O10 -5°", "relative_energy_ev": 0.097}

### CC(=O)Nc1cnnnc1

{"conformer": "1", "shape": "C1-C2-N4-C5 -177°; C2-N4-C5-C6 0°", "relative_energy_ev": 0.000}
{"conformer": "2", "shape": "C1-C2-N4-C5 -1°; C2-N4-C5-C6 0°", "relative_energy_ev": 0.161}

### CC#CC[C@@H](O)[C@H](O)C(=O)O

{"conformer": "1", "shape": "C3-C4-C5-O6 56°; C4-C5-O6-H18 -46°; C4-C5-C7-O8 65°; C5-C7-O8-H20 -134°; C5-C7-C9-O10 131°; hydrogen bond O8-H···O10 2.02 Å; hydrogen bond O11-H···O6 1.81 Å", "relative_energy_ev": 0.000}
{"conformer": "2", "shape": "C3-C4-C5-O6 57°; C4-C5-O6-H18 -51°; C4-C5-C7-O8 -169°; C5-C7-O8-H20 36°; C5-C7-C9-O10 -67°; hydrogen bond O8-H···O6 2.04 Å; hydrogen bond O11-H···O8 1.88 Å", "relative_energy_ev": 0.073}
{"conformer": "3", "shape": "C3-C4-C5-O6 54°; C4-C5-O6-H18 -48°; C4-C5-C7-O8 -73°; C5-C7-O8-H20 -30°; C5-C7-C9-O10 -51°; hydrogen bond O8-H···O6 2.03 Å; hydrogen bond O11-H···O8 1.95 Å", "relative_energy_ev": 0.080}
{"conformer": "4", "shape": "C3-C4-C5-O6 -59°; C4-C5-O6-H18 -39°; C4-C5-C7-O8 58°; C5-C7-O8-H20 -136°; C5-C7-C9-O10 133°; hydrogen bond O8-H···O10 2.00 Å; hydrogen bond O11-H···O6 1.83 Å", "relative_energy_ev": 0.107}
{"conformer": "5", "shape": "C3-C4-C5-O6 158°; C4-C5-O6-H18 172°; C4-C5-C7-O8 -179°; C5-C7-O8-H20 -94°; C5-C7-C9-O10 90°; hydrogen bond O6-H···O8 2.26 Å; hydrogen bond O8-H···O10 2.19 Å", "relative_energy_ev": 0.139}

### CC(=O)O/C=N/C(=O)CC#N

{"conformer": "1", "shape": "C1-C2-O4-C5 180°; C2-O4-C5-N6 -177°; C5-N6-C7-O8 54°; N6-C7-C9-C10 52°", "relative_energy_ev": 0.000}
{"conformer": "2", "shape": "C1-C2-O4-C5 -176°; C2-O4-C5-N6 -174°; C5-N6-C7-O8 39°; N6-C7-C9-C10 177°", "relative_energy_ev": 0.021}
{"conformer": "3", "shape": "C1-C2-O4-C5 -178°; C2-O4-C5-N6 -174°; C5-N6-C7-O8 40°; N6-C7-C9-C10 177°", "relative_energy_ev": 0.049}

### CC(=O)O/C=N\C(=O)CC#N

{"conformer": "1", "shape": "C1-C2-O4-C5 -170°; C2-O4-C5-N6 170°; C5-N6-C7-O8 93°; N6-C7-C9-C10 57°", "relative_energy_ev": 0.000}
{"conformer": "2", "shape": "C1-C2-O4-C5 -178°; C2-O4-C5-N6 179°; C5-N6-C7-O8 -85°; N6-C7-C9-C10 -176°", "relative_energy_ev": 0.097}
{"conformer": "3", "shape": "C1-C2-O4-C5 -163°; C2-O4-C5-N6 40°; C5-N6-C7-O8 59°; N6-C7-C9-C10 175°", "relative_energy_ev": 0.124}